Conformers, calculated (isolated molecules, atoms numbered as in the SMILES, hydrogens last, ±0.4 kJ/mol)

**CO/C=C\[C@@H]1C[C@H]1CC#N**

conformer,shape,ΔE (kJ/mol)
1,C1-O2-C3-C4 179°; C3-C4-C5-C6 117°; C6-C7-C8-C9 34°,0.00
2,C1-O2-C3-C4 -165°; C3-C4-C5-C6 35°; C6-C7-C8-C9 35°,0.67
3,C1-O2-C3-C4 -176°; C3-C4-C5-C6 120°; C6-C7-C8-C9 -83°,1.09
4,C1-O2-C3-C4 169°; C3-C4-C5-C6 35°; C6-C7-C8-C9 153°,1.92
5,C1-O2-C3-C4 -175°; C3-C4-C5-C6 37°; C6-C7-C8-C9 -84°,2.07

**CO/C=C/[C@@H]1C[C@@H]1CF**

conformer,shape,ΔE (kJ/mol)
1,C1-O2-C3-C4 0°; C3-C4-C5-C6 -32°; C6-C7-C8-F9 -150°,0.00
2,C1-O2-C3-C4 -2°; C3-C4-C5-C6 121°; C6-C7-C8-F9 -158°,4.42
3,C1-O2-C3-C4 1°; C3-C4-C5-C6 -149°; C6-C7-C8-F9 -16°,5.95
4,C1-O2-C3-C4 0°; C3-C4-C5-C6 125°; C6-C7-C8-F9 81°,9.09
5,C1-O2-C3-C4 178°; C3-C4-C5-C6 121°; C6-C7-C8-F9 -157°,11.49

**CO/C=C/[C@@H]1C[C@H]1CF**

conformer,shape,ΔE (kJ/mol)
1,C1-O2-C3-C4 0°; C3-C4-C5-C6 -31°; C6-C7-C8-F9 151°,0.00
2,C1-O2-C3-C4 -1°; C3-C4-C5-C6 107°; C6-C7-C8-F9 151°,1.19
3,C1-O2-C3-C4 1°; C3-C4-C5-C6 -28°; C6-C7-C8-F9 34°,4.44
4,C1-O2-C3-C4 0°; C3-C4-C5-C6 37°; C6-C7-C8-F9 -81°,8.97
5,C1-O2-C3-C4 -170°; C3-C4-C5-C6 105°; C6-C7-C8-F9 153°,9.74

**CO/C=C\[C@@H]1C[C@@H]1CF**

conformer,shape,ΔE (kJ/mol)
1,C1-O2-C3-C4 178°; C3-C4-C5-C6 -45°; C6-C7-C8-F9 -152°,0.00
2,C1-O2-C3-C4 -150°; C3-C4-C5-C6 152°; C6-C7-C8-F9 -153°,0.74
3,C1-O2-C3-C4 169°; C3-C4-C5-C6 146°; C6-C7-C8-F9 82°,2.13
4,C1-O2-C3-C4 175°; C3-C4-C5-C6 -36°; C6-C7-C8-F9 79°,3.62